## Deprotonation enthalpies, computed (isolated molecules, 298.15 K, ±0.02 eV)

### CN(C)COS(C)(=O)=O

ion formed	atom	deprotonation enthalpy (eV)
[CH2-]S(=O)(=O)OCN(C)C	C	15.743

### [C-]#[N+]CC#C

ion formed	atom	deprotonation enthalpy (eV)
[C-]#CC[N+]#[C-]	C	15.894

### C=NC(=O)CCC(C)=O

ion formed	atom	deprotonation enthalpy (eV)
C=NC(=O)[CH-]CC(C)=O	C	15.262
C=NC(=O)C[CH-]C(C)=O	C	15.456
C=NC(=O)CCC([CH2-])=O	C	15.564

### NCC1CCCC1Br

ion formed	atom	deprotonation enthalpy (eV)
[NH-]CC1CCCC1Br	N	16.795

### OC1C=CC1

ion formed	atom	deprotonation enthalpy (eV)
[O-]C1C=CC1	O	16.133

### 1-butanol, CCCCO

ion formed	atom	deprotonation enthalpy (eV)
CCCC[O-]	O	16.342

### FC(F)(F)OC=CS

ion formed	atom	deprotonation enthalpy (eV)
FC(F)(F)OC=C[S-]	S	14.570

### Cc1ccnnc1S

ion formed	atom	deprotonation enthalpy (eV)
Cc1ccnnc1[S-]	S	14.508